Reaction energies, calculated (gas phase, 298.15 K, ±0.6 kcal/mol)

reaction: type, ΔH (kcal/mol)
OB(O)c1ccccc1 + ClCl → OB(O)c1ccccc1Cl + Cl: chlorination of the aromatic ring, -30.9